Electron affinities of radicals, computed (isolated molecules, 298.15 K, ±2 kJ/mol)

| radical | anion | electron affinity (kJ/mol) |
| --- | --- | --- |
| [O]Cc1ccc2cccc(S)c2c1 | [O-]Cc1ccc2cccc(S)c2c1 | 232 |
| OCc1ccc2cccc([S])c2c1 | OCc1ccc2cccc([S-])c2c1 | 250 |
| [O]Cc1cccc2ccc(-c3ccccc3)cc12 | [O-]Cc1cccc2ccc(-c3ccccc3)cc12 | 227 |
| [O]Cc1cccc2ccc(C(F)(F)F)cc12 | [O-]Cc1cccc2ccc(C(F)(F)F)cc12 | 240 |
| [O]Cc1cccc2ccc(C3CC3)cc12 | [O-]Cc1cccc2ccc(C3CC3)cc12 | 216 |
| [O]Cc1cccc2ccc(O)cc12 | [O-]Cc1cccc2ccc(O)cc12 | 225 |
| [O]c1ccc2cccc(CO)c2c1 | [O-]c1ccc2cccc(CO)c2c1 | 252 |
| [O]Cc1cccc2ccc(S)cc12 | [O-]Cc1cccc2ccc(S)cc12 | 230 |
| OCc1cccc2ccc([S])cc12 | OCc1cccc2ccc([S-])cc12 | 255 |
| [O]c1ccc2cccc(-c3ccccc3)c2c1 | [O-]c1ccc2cccc(-c3ccccc3)c2c1 | 238 |
| [O]c1ccc2cccc(C3CC3)c2c1 | [O-]c1ccc2cccc(C3CC3)c2c1 | 232 |